**Computed isomers (isolated molecules, 298.15 K)**

**C13H17F2N3O4 (±0.3 kcal/mol)**

{"isomer": "C[C@]1(C#CC(=O)O)CC[C@H](/C(=N\\O)C(F)F)C[C@H]1NC(N)=O", "relative_enthalpy_kcal_per_mol": 1.3}
{"isomer": "C[C@]1(C#CC(=O)O)CC[C@H](/C(=N\\O)C(F)F)C[C@@H]1NC(N)=O", "relative_enthalpy_kcal_per_mol": 0.2}
{"isomer": "C[C@]1(C#CC(=O)O)CC[C@H](/C(=N/O)C(F)F)C[C@@H]1NC(N)=O", "relative_enthalpy_kcal_per_mol": 2.6}
{"isomer": "C[C@]1(C#CC(=O)O)CC[C@H](/C(=N/O)C(F)F)C[C@H]1NC(N)=O", "relative_enthalpy_kcal_per_mol": 0.0}

**C7H12OS (±0.19 kcal/mol)**

{"isomer": "C=C[C@H](S)O/C=C\\CC", "relative_enthalpy_kcal_per_mol": 0.0}
{"isomer": "C=C[C@H](S)O/C=C/CC", "relative_enthalpy_kcal_per_mol": 0.9}

**C12H16BN5O3 (±0.9 kcal/mol)**

{"isomer": "O=C[C@H](B(O)OCC[C@@H]1CCc2[nH]ncc21)n1cncn1", "relative_enthalpy_kcal_per_mol": 32.7}
{"isomer": "CC(C)(CB(O)O)c1[nH]cnc1NC(=O)c1ccnnc1", "relative_enthalpy_kcal_per_mol": 0.0}
{"isomer": "N[C@H](/C=N/O)[C@@H]1C[C@@H](B(O)O)C[C@H]1C#Cc1cncnn1", "relative_enthalpy_kcal_per_mol": 96.8}

**C12H12N4O3S3 (±0.3 kcal/mol)**

{"isomer": "CS[C@]1(C(=O)Nc2nnns2)C[C@@H]1S(=O)(=O)c1ccccc1", "relative_enthalpy_kcal_per_mol": 0.0}
{"isomer": "CS[C@]1(C(=O)Nc2nnns2)C[C@H]1S(=O)(=O)c1ccccc1", "relative_enthalpy_kcal_per_mol": 0.2}

**C6H11NO3 (±0.2 kcal/mol)**

{"isomer": "NCC/C(O)=C/CC(=O)O", "relative_enthalpy_kcal_per_mol": 0.0}
{"isomer": "NCC/C(O)=C\\CC(=O)O", "relative_enthalpy_kcal_per_mol": 3.0}

**C9H19NO2Si (±0.2 kcal/mol)**

{"isomer": "CO/C(CC(C)=O)=N/C[Si](C)(C)C", "relative_enthalpy_kcal_per_mol": 0.0}
{"isomer": "CO/C(CC(C)=O)=N\\C[Si](C)(C)C", "relative_enthalpy_kcal_per_mol": 3.5}

**C8H15NO3 (±0.2 kcal/mol)**

{"isomer": "COC[C@@H]1CC[C@H]([N+](=O)[O-])CC1", "relative_enthalpy_kcal_per_mol": 1.4}
{"isomer": "COC[C@@H]1CC[C@@H]([N+](=O)[O-])CC1", "relative_enthalpy_kcal_per_mol": 0.0}

**C4H9N3O (±0.18 kcal/mol)**

{"isomer": "N/C=N\\C(=O)CCN", "relative_enthalpy_kcal_per_mol": 0.0}
{"isomer": "N/C=N/C(=O)CCN", "relative_enthalpy_kcal_per_mol": 1.1}